**Geometry and vibrations, computed (isolated molecules, Å, at the energy minimum)**

C[C@@](CN[C@@H]1CC[C@H](O)C1)(OC(F)(F)F)n1nnnc1Br, C10H15BrF3N5O2

36
C[C@@](CN[C@@H]1CC[C@H](O)C1)(OC(F)(F)F)n1nnnc1Br
C 0.5212 -0.0392 2.2779
C 1.4164 0.0735 1.0610
C 0.6360 -0.0756 -0.2488
N -0.1310 -1.3049 -0.2890
C -1.3863 -1.2342 -1.0325
C -1.3130 -0.6708 -2.4702
C -2.6562 0.0280 -2.6674
C -2.8981 0.6895 -1.3135
O -2.0323 1.8112 -1.1259
C -2.4551 -0.3713 -0.3155
O 2.1809 1.2988 0.9712
C 1.6878 2.4629 1.4279
F 2.5033 3.4200 1.0233
F 0.4629 2.7319 0.9710
F 1.6245 2.5154 2.7610
N 2.4790 -0.9356 1.1189
N 2.6246 -1.8615 0.1458
N 3.6424 -2.5841 0.4586
N 4.2058 -2.1603 1.6181
C 3.4745 -1.1449 2.0053
Br 3.8238 -0.1466 3.5171
H -0.2504 0.7260 2.2406
H 0.0422 -1.0128 2.2260
H 1.0779 0.0592 3.2034
H 1.3492 0.0364 -1.0695
H -0.0432 0.7753 -0.2866
H 0.4516 -2.0495 -0.6448
H -1.7467 -2.2620 -1.0806
H -0.5105 0.0631 -2.5395
H -1.1185 -1.4488 -3.2067
H -3.4475 -0.7032 -2.8492
H -2.6664 0.7415 -3.4922
H -3.9356 0.9965 -1.1687
H -2.2444 2.4717 -1.7887
H -3.3045 -0.9883 -0.0258
H -2.0645 0.0926 0.5881

Frequencies (harmonic, cm-1): 21, 34, 47, 57, 60, 67, 82, 127, 131, 169, 197, 208, 219, 239, 278, 280, 306, 316, 333, 354, 375, 388, 394, 401, 416, 460, 489, 528, 555, 588, 626, 648, 667, 702, 722, 730, 737, 785, 804, 832, 858, 866, 930, 932, 960, 980, 999, 1004, 1010, 1023, 1056, 1067, 1086, 1104, 1128, 1149, 1154, 1162, 1200, 1205, 1209, 1223, 1235, 1252, 1254, 1267, 1299, 1310, 1317, 1320, 1333, 1349, 1359, 1370, 1400, 1418, 1421, 1425, 1435, 1450, 1478, 1487, 1492, 1502, 1506, 1514, 1521, 3034, 3035, 3050, 3059, 3065, 3076, 3076, 3091, 3116, 3120, 3125, 3160, 3181, 3555, 3837
Zero-point energy: 724 kJ/mol
Entropy at 298.15 K (vibrations below 60 cm^-1 counted as 60): 613.3 J/(mol K)
Rotational constants (GHz): 0.418, 0.160, 0.129

C[C@@](CN[C@H]1CC[C@H](O)C1)(OC(F)(F)F)n1nnnc1Br, C10H15BrF3N5O2

36
C[C@@](CN[C@H]1CC[C@H](O)C1)(OC(F)(F)F)n1nnnc1Br
C 2.5990 -0.6022 1.3462
C 1.2866 -1.2940 1.0435
C 0.6511 -0.7468 -0.2377
N 0.2728 0.6384 -0.0673
C -0.8608 1.0492 -0.8826
C -1.2354 2.5134 -0.6221
C -1.8618 3.0292 -1.9348
C -1.8290 1.8440 -2.9111
O -2.9976 1.0348 -2.7985
C -0.6808 0.9912 -2.4049
O 1.4170 -2.6949 0.7711
C 2.2040 -3.4716 1.5451
F 2.0384 -3.2456 2.8470
F 1.8929 -4.7288 1.2905
F 3.5012 -3.3079 1.2773
N 0.3665 -1.1252 2.1695
N 0.6879 -0.3419 3.2208
N -0.3233 -0.3431 4.0158
N -1.3301 -1.1143 3.5285
C -0.8840 -1.5794 2.3890
Br -1.8490 -2.7216 1.3041
H 2.4126 0.4614 1.4628
H 3.0529 -0.9632 2.2628
H 3.2707 -0.7752 0.5086
H 1.3627 -0.9342 -1.0484
H -0.2400 -1.3345 -0.4504
H 1.0572 1.2513 -0.2516
H -1.6994 0.4057 -0.6117
H -1.8958 2.6082 0.2360
H -0.3277 3.0737 -0.3887
H -1.2823 3.8571 -2.3430
H -2.8828 3.3859 -1.8026
H -1.6960 2.1635 -3.9470
H -3.7597 1.5728 -3.0204
H 0.2701 1.4602 -2.6767
H -0.7084 -0.0154 -2.8190

Frequencies (harmonic, cm-1): 8, 21, 31, 41, 48, 55, 61, 105, 117, 143, 167, 200, 212, 231, 250, 285, 293, 314, 329, 346, 369, 381, 386, 403, 427, 462, 482, 518, 540, 589, 631, 651, 677, 696, 722, 733, 757, 764, 777, 849, 861, 886, 930, 939, 955, 973, 996, 1000, 1008, 1041, 1073, 1081, 1089, 1117, 1131, 1137, 1166, 1184, 1199, 1208, 1211, 1214, 1236, 1249, 1280, 1283, 1295, 1306, 1312, 1323, 1326, 1340, 1357, 1368, 1381, 1407, 1422, 1426, 1439, 1454, 1478, 1485, 1490, 1496, 1511, 1512, 1518, 3016, 3024, 3040, 3043, 3060, 3066, 3074, 3099, 3110, 3119, 3124, 3162, 3177, 3517, 3844
Zero-point energy: 722 kJ/mol
Entropy at 298.15 K (vibrations below 60 cm^-1 counted as 60): 624.1 J/(mol K)
Rotational constants (GHz): 0.365, 0.157, 0.145

C=CO[C@@H](/C=C/[Si](C)(C)C)C(C)C, C11H22OSi

35
C=CO[C@@H](/C=C/[Si](C)(C)C)C(C)C
C 0.3604 -0.4353 3.2692
C -0.7283 0.2464 2.9123
O -0.8999 1.0572 1.8399
C 0.2435 1.3499 1.0464
C 0.5578 0.2637 0.0563
C -0.1807 -0.8263 -0.1746
Si 0.2340 -2.1231 -1.4416
C 0.4562 -3.7699 -0.5869
C -1.1738 -2.2513 -2.6643
C 1.8074 -1.6491 -2.3300
C -0.0143 2.6926 0.3535
C -1.2608 2.6517 -0.5215
C -0.1003 3.8162 1.3785
H 1.2695 -0.4512 2.6900
H 0.3204 -1.0196 4.1740
H -1.6376 0.2082 3.4954
H 1.1026 1.4778 1.7160
H 1.4681 0.4420 -0.5120
H -1.0765 -0.9416 0.4327
H 1.2912 -3.7390 0.1141
H 0.6510 -4.5634 -1.3103
H -0.4387 -4.0427 -0.0257
H -1.3171 -1.3112 -3.1982
H -2.1099 -2.4929 -2.1587
H -0.9829 -3.0324 -3.4019
H 2.0558 -2.3967 -3.0851
H 1.7073 -0.6880 -2.8364
H 2.6508 -1.5824 -1.6414
H 0.8571 2.8689 -0.2848
H -2.1440 2.4620 0.0873
H -1.3956 3.6068 -1.0282
H -1.1958 1.8690 -1.2759
H -0.9565 3.6649 2.0346
H 0.7979 3.8602 1.9953
H -0.2186 4.7788 0.8819

Frequencies (harmonic, cm-1): 20, 45, 63, 80, 90, 100, 152, 152, 170, 175, 184, 187, 191, 209, 214, 230, 246, 271, 275, 301, 316, 362, 441, 544, 600, 616, 655, 676, 700, 702, 708, 739, 745, 792, 807, 830, 860, 866, 870, 887, 922, 939, 969, 979, 988, 1018, 1036, 1043, 1144, 1165, 1214, 1228, 1245, 1286, 1287, 1294, 1306, 1333, 1351, 1362, 1374, 1392, 1406, 1422, 1449, 1458, 1460, 1462, 1470, 1470, 1478, 1493, 1502, 1509, 1521, 1665, 1681, 2998, 3024, 3026, 3026, 3026, 3035, 3042, 3108, 3108, 3109, 3110, 3110, 3112, 3113, 3114, 3117, 3120, 3121, 3124, 3179, 3201, 3274
Zero-point energy: 799 kJ/mol
Entropy at 298.15 K (vibrations below 60 cm^-1 counted as 60): 573.1 J/(mol K)
Rotational constants (GHz): 0.977, 0.374, 0.315